**Bonds broken and formed (calculated, isolated molecules, 298.15 K, bond dissociation enthalpies in kJ/mol, ±2 kJ/mol)**

CCNCC(C)C + Br (hydrogen bromide) → CC(C)CNCCBr + [H][H] (hydrogen)
Broken: C-H in CCNCC(C)C 425, Br-H in Br (hydrogen bromide) 365
Formed: C-Br in CC(C)CNCCBr 302, H-H in [H][H] (hydrogen) 435
ΔH = 790 - 737 = 53 kJ/mol

CC(=O)OCC1CO1 + N (ammonia) → CC(=O)OCN + C1CO1 (ethylene oxide)
Broken: C-C in CC(=O)OCC1CO1 397, N-H in N (ammonia) 449
Formed: C-N in CC(=O)OCN 378, C-H in C1CO1 (ethylene oxide) 435
ΔH = 846 - 813 = 33 kJ/mol

CCC(S)CC(=O)O + ClCl (chlorine) → O=C(O)CC(S)CCl + CCl (chloromethane)
Broken: C-C in CCC(S)CC(=O)O 374, Cl-Cl in ClCl (chlorine) 242
Formed: C-Cl in O=C(O)CC(S)CCl 354, C-Cl in CCl (chloromethane) 350
ΔH = 616 - 704 = -88 kJ/mol

ClPCc1cccs1 + OO (hydrogen peroxide) → OCPCl + Oc1cccs1 (2-hydroxythiophene)
Broken: C-C in ClPCc1cccs1 439, O-O in OO (hydrogen peroxide) 210
Formed: C-O in OCPCl 375, C-O in Oc1cccs1 (2-hydroxythiophene) 463
ΔH = 649 - 838 = -189 kJ/mol

C=CCC1COC(=O)C1 + CCl (chloromethane) → CC1COC(=O)C1 + C=CCCl
Broken: C-C in C=CCC1COC(=O)C1 310, C-Cl in CCl (chloromethane) 350
Formed: C-C in CC1COC(=O)C1 371, C-Cl in C=CCCl 290
ΔH = 660 - 661 = -1 kJ/mol

O=C(O)CC1COOC1 + Cl (hydrogen chloride) → O=C(O)CCl + C1COOC1
Broken: C-C in O=C(O)CC1COOC1 360, Cl-H in Cl (hydrogen chloride) 431
Formed: C-Cl in O=C(O)CCl 317, C-H in C1COOC1 419
ΔH = 791 - 736 = 55 kJ/mol